# Conformers (calculated, gas phase, atoms numbered as in the SMILES, hydrogens last, ±0.1 kcal/mol)

## CO/C(Cc1ccc(C#N)cc1)=N\COC(C)=O

conformer: shape, energy above the lowest (kcal/mol)
1: C1-O2-C3-C4 4°; O2-C3-C4-C5 76°; C3-C4-C5-C6 34°; C3-N13-C14-O15 -161°; N13-C14-O15-C16 73°, 0.00
2: C1-O2-C3-C4 -13°; O2-C3-C4-C5 -73°; C3-C4-C5-C6 136°; C3-N13-C14-O15 -175°; N13-C14-O15-C16 80°, 1.68
3: C1-O2-C3-C4 8°; O2-C3-C4-C5 -176°; C3-C4-C5-C6 63°; C3-N13-C14-O15 168°; N13-C14-O15-C16 -72°, 2.22
4: C1-O2-C3-C4 8°; O2-C3-C4-C5 75°; C3-C4-C5-C6 43°; C3-N13-C14-O15 179°; N13-C14-O15-C16 179°, 2.48

## CO/C(Cc1ccc(C#N)cc1)=N/CP(C)C

1: C1-O2-C3-C4 -178°; O2-C3-C4-C5 97°; C3-C4-C5-C6 121°; C3-N13-C14-P15 122°; N13-C14-P15-C16 -49°, 0.00
2: C1-O2-C3-C4 -178°; O2-C3-C4-C5 108°; C3-C4-C5-C6 -54°; C3-N13-C14-P15 102°; N13-C14-P15-C16 75°, 1.10
3: C1-O2-C3-C4 -178°; O2-C3-C4-C5 101°; C3-C4-C5-C6 135°; C3-N13-C14-P15 -87°; N13-C14-P15-C16 -169°, 1.11
4: C1-O2-C3-C4 -180°; O2-C3-C4-C5 55°; C3-C4-C5-C6 81°; C3-N13-C14-P15 87°; N13-C14-P15-C16 65°, 1.20

## CO/C(Cc1ccc(C)cc1)=N\CC(C)=O

1: C1-O2-C3-C4 5°; O2-C3-C4-C5 69°; C3-C4-C5-C6 -149°; C3-N12-C13-C14 -78°; N12-C13-C14-C15 -174°, 0.00
2: C1-O2-C3-C4 26°; O2-C3-C4-C5 66°; C3-C4-C5-C6 44°; C3-N12-C13-C14 71°; N12-C13-C14-C15 172°, 0.66
3: C1-O2-C3-C4 9°; O2-C3-C4-C5 72°; C3-C4-C5-C6 40°; C3-N12-C13-C14 178°; N12-C13-C14-C15 -24°, 0.71
4: C1-O2-C3-C4 8°; O2-C3-C4-C5 73°; C3-C4-C5-C6 -141°; C3-N12-C13-C14 -179°; N12-C13-C14-C15 25°, 0.75